Computed deprotonation enthalpies (gas phase, 298.15 K, machine-learned potential, ±0.5 kcal/mol):

CN(C=O)CCCO

{"ion_formed": "CN(C=O)CCC[O-]", "atom": "O", "deprotonation_enthalpy_kcal_per_mol": 369.9}

CN(C)CNC(=O)C(N)[N+](=O)[O-]

{"ion_formed": "CN(C)CNC(=O)[C-](N)[N+](=O)[O-]", "atom": "C", "deprotonation_enthalpy_kcal_per_mol": 330.2}
{"ion_formed": "CN(C)C[N-]C(=O)C(N)[N+](=O)[O-]", "atom": "N", "deprotonation_enthalpy_kcal_per_mol": 342.4}

C=C(C)C(O)C(=O)Cc1ccc(Cl)cc1

{"ion_formed": "C=C(C)C(O)C(=O)[CH-]c1ccc(Cl)cc1", "atom": "C", "deprotonation_enthalpy_kcal_per_mol": 335.0}
{"ion_formed": "C=C(C)[C-](O)C(=O)Cc1ccc(Cl)cc1", "atom": "C", "deprotonation_enthalpy_kcal_per_mol": 346.5}
{"ion_formed": "C=C(C)C([O-])C(=O)Cc1ccc(Cl)cc1", "atom": "O", "deprotonation_enthalpy_kcal_per_mol": 354.8}